**Electron affinities of radicals (computed, gas phase, 298.15 K, from a machine-learned potential, ±0.5 kcal/mol)**

radical: anion, electron affinity (kcal/mol)
[CH2]C(=O)NBCCF: [CH2-]C(=O)NBCCF, 49.5
CC(=O)[N]BCCF: CC(=O)[N-]BCCF, 75.5
CC(C)(C)B[CH]C(=O)O: CC(C)(C)B[CH-]C(=O)O, 73.2
CC(C)(C)BCC([O])=O: CC(C)(C)BCC(=O)[O-], 82.8